# Bond lengths and angles of C#C[C@@H](C#N)CCN, computed (isolated molecules, atoms numbered as in the SMILES, hydrogens last)

bond: length (Å)
C1#C2: 1.204
C2-C3: 1.464
C3-C4: 1.471
C4#N5: 1.156
C3-C6: 1.539
C6-C7: 1.520
C7-N8: 1.462

angle: value (degrees)
C1-C2-C3: 178.2
C2-C3-C4: 110.8
C2-C3-C6: 111.8
C4-C3-C6: 110.1
C3-C4-N5: 177.3
C3-C6-C7: 111.9
C6-C7-N8: 109.9